**Heats of reaction (computed, isolated molecules, 298.15 K, ±0.8 kcal/mol)**

| reaction | type | reaction enthalpy (kcal/mol) | Gibbs energy of reaction (kcal/mol) |
| --- | --- | --- | --- |
| CN(CC1CO1)C1CC=CCC1Cc1ccccc1 = CN(C=CCc1ccccc1)CC1CO1 + 1,3-butadiene, C=CC=C | reverse of the Diels-Alder reaction with 1,3-butadiene | 34.1 | 18.8 |
| CN(CC(F)F)C1CC=CCC1F = CN(C=CF)CC(F)F + 1,3-butadiene, C=CC=C | reverse of the Diels-Alder reaction with 1,3-butadiene | 40.5 | 25.2 |
| CN(C=CF)COc1ccccc1Cl + hydrogen chloride, Cl = CN(C=CF)COc1ccccc1 + chlorine, ClCl | reverse of the chlorination of the aromatic ring | 28.1 | 27.0 |
| CN(C=CN)C(Cl)Br + hydrogen chloride, Cl = CN(C=CN)CBr + chlorine, ClCl | reverse of the chlorination of a saturated carbon | 23.0 | 22.4 |
| CN(CO)CCN = CN(C=CN)CO + hydrogen, [H][H] | reverse of the hydrogenation of the C=C bond | 21.2 | 12.6 |
| CN(C=CN)Cc1ccc(C#N)cc1Cl + hydrogen chloride, Cl = CN(C=CN)Cc1ccc(C#N)cc1 + chlorine, ClCl | reverse of the chlorination of the aromatic ring | 26.3 | 25.4 |